Reaction enthalpies from bond strengths (computed, gas phase, 298.15 K, bond dissociation enthalpies in kJ/mol, machine-learned potential, ±1.9 kJ/mol)

OCc1ccn[nH]1 + O (water) → OC(O)c1ccn[nH]1 + [H][H] (hydrogen); broken C-H in OCc1ccn[nH]1 353.7, O-H in O (water) 496.4; formed C-O in OC(O)c1ccn[nH]1 370.8, H-H in [H][H] (hydrogen) 435.4; ΔH 850.1 - 806.2 = 43.9 kJ/mol